## Geometry (computed, isolated molecules, Å, at the energy minimum)

### CNc1cncnc1OC[C@H]1NC[C@H]2[C@H](Cl)[C@@H](C=O)CC[C@H]2N1, C15H22ClN5O2

Rotational constants (GHz): 0.292, 0.260, 0.204

45
C15H22ClN5O2
C 0.574 -0.021 2.985
H -0.635 -1.194 -1.251
C 0.880 1.131 -2.157
N -0.170 2.330 -0.365
O 3.767 -0.624 2.701
H 2.302 0.799 -4.497
N 0.725 0.254 -3.193
H 2.917 0.477 1.247
O -1.420 1.041 -1.835
C -2.599 1.212 -1.032
C 1.839 -0.084 -4.046
N -2.612 -1.218 -0.608
H 0.777 -0.170 0.268
H 1.038 0.125 3.961
H 3.020 1.346 -2.178
C -0.251 1.543 -1.410
H -2.582 2.186 -0.547
H -1.456 0.037 3.729
H -0.727 -1.568 3.680
H 1.122 3.402 0.839
C -2.776 0.102 -0.003
H 2.598 -0.622 -3.479
H -3.828 0.161 0.300
H -3.250 -1.864 -0.167
C 0.800 -1.131 0.787
C 2.092 1.620 -1.695
H -2.393 -1.480 2.004
C 2.828 -0.325 2.005
C -0.603 -1.719 0.857
H -1.289 -2.774 -0.929
C 1.460 -0.947 2.140
H -3.415 1.157 -1.746
H 1.573 -1.910 2.642
C -1.255 -1.754 -0.552
C -1.494 -0.890 1.804
H -1.176 0.966 0.957
Cl 1.839 -2.172 -0.258
H -0.205 0.180 -3.563
H -0.513 -2.732 1.261
H 1.485 -0.735 -4.840
C 1.065 2.749 -0.021
C -0.817 -0.621 3.141
N -1.943 0.343 1.176
N 2.191 2.430 -0.622
H 0.516 0.963 2.510

### CNc1cncnc1OC[C@H]1NC[C@H]2[C@H](Cl)[C@@H](C=O)CC[C@@H]2N1, C15H22ClN5O2

Rotational constants (GHz): 0.410, 0.120, 0.111

45
C15H22ClN5O2
C 2.645 -1.689 1.563
C -1.889 1.467 -1.521
H 0.409 -0.295 0.778
H 2.080 -3.709 1.910
H -2.467 5.077 0.471
H -2.953 5.307 -1.215
C -2.356 2.657 -0.918
H 2.146 -2.508 -0.335
Cl 4.396 -2.093 1.390
O 1.978 -2.585 4.805
N -4.371 1.452 -0.425
O -0.660 1.544 -2.062
H -0.809 3.754 -1.557
H -0.974 -0.999 -1.076
H -4.095 3.440 0.074
C -3.634 2.580 -0.393
C 1.934 -2.745 2.410
C 0.539 -1.268 0.272
H 0.323 -1.475 3.035
H 3.605 -3.207 3.809
H 1.348 1.073 -0.836
N 1.788 0.378 -1.427
C -2.115 5.055 -0.560
C -0.168 0.443 -2.850
C 0.447 -2.416 2.495
H 2.625 -0.729 2.082
C 2.561 -2.857 3.783
H -4.387 -0.510 -1.032
H -1.004 -0.129 -3.244
C -0.170 -2.320 1.108
C 2.721 -0.432 -0.649
H -1.231 -2.075 1.180
N 0.003 -1.266 -1.081
C -3.817 0.407 -0.999
C 2.036 -1.548 0.179
H 3.449 -0.874 -1.328
H -0.095 -3.277 0.587
H -0.052 -3.177 3.094
H -1.345 5.814 -0.665
C 0.758 -0.436 -2.036
H 1.266 -1.096 -2.748
H 3.272 0.238 0.012
N -1.538 3.763 -0.863
H 0.394 0.907 -3.656
N -2.591 0.361 -1.559

### CNc1cncnc1OCN1CCC(Cl)CC1, C11H17ClN4O

Rotational constants (GHz): 1.022, 0.164, 0.149

34
C11H17ClN4O
H 1.790 -0.667 3.858
H 0.518 -1.908 -1.258
H 2.513 -0.752 -0.985
C 3.160 -0.063 2.314
Cl 4.610 -0.128 3.367
C 0.872 -0.931 1.925
N -1.972 -1.495 -1.877
H 4.267 0.252 0.497
C -2.281 0.864 -1.574
H -0.524 -2.253 0.143
H 2.826 0.974 2.350
H -3.997 1.635 -2.614
H 1.894 0.610 -0.049
O -0.544 -0.290 -0.523
C 0.174 -1.542 -0.293
C -2.643 3.201 -0.981
C 3.525 -0.441 0.892
H 0.431 0.077 1.941
C -3.394 0.766 -2.389
H -2.832 3.564 -1.991
H -3.352 -2.394 -3.121
H -3.607 3.010 -0.499
N 1.263 -1.314 0.575
C -3.057 -1.455 -2.675
H -2.126 3.986 -0.437
C 2.077 -0.975 2.854
H 3.957 -1.443 0.890
H -1.209 1.877 -0.221
N -1.795 2.031 -1.024
C -1.603 -0.355 -1.344
H 2.462 -1.994 2.905
H 0.108 -1.628 2.270
N -3.785 -0.395 -2.953
C 2.274 -0.419 0.025

### CNc1cnn[nH]1, C3H6N4

Rotational constants (GHz): 7.872, 2.028, 1.633

13
C3H6N4
N 1.578 -1.242 -1.827
C -1.080 0.939 1.239
N 1.223 -1.313 -0.520
H -1.400 0.989 2.276
C 0.365 -0.324 -0.188
C 0.203 0.376 -1.361
H -0.601 1.882 0.985
H -0.392 1.245 -1.565
H -0.426 -0.995 1.523
N 0.963 -0.219 -2.326
N -0.111 -0.136 1.098
H 1.636 -2.013 0.068
H -1.958 0.811 0.599